Geometry, computed (gas phase, Å, at the energy minimum)

NCOC(=O)COc1ccccc1, C9H11NO3:

24
C9H11NO3
H -2.35 0.82 -2.21
O -0.64 1.66 2.53
H 1.91 2.41 2.28
C -0.42 -1.93 -2.52
C -0.71 -0.69 2.07
C -0.10 0.70 2.02
H -1.79 -0.58 2.06
H 2.62 1.69 -0.46
O 1.07 0.73 1.40
O -0.25 -1.57 1.07
H -1.46 -0.70 -3.94
H -0.41 -1.14 3.02
H 0.51 -2.97 -0.87
N 2.83 2.01 0.48
C -1.42 -0.21 -0.58
C -1.22 -0.86 -2.90
C -0.11 -2.14 -1.19
H 0.93 2.72 0.84
C -0.61 -1.28 -0.21
H 3.54 1.41 0.87
C -1.72 -0.01 -1.93
H -0.02 -2.61 -3.27
H -1.83 0.48 0.15
C 1.67 2.06 1.28

Rotational constants (GHz): 1.212, 0.522, 0.461

O=C(N[C@H]1CCCCO1)C1CCCCCCC1, C14H25NO2:

42
C14H25NO2
H -3.38 -0.53 -0.30
C -0.59 -0.40 -1.01
H -1.05 -1.59 -2.75
H 4.72 1.92 2.31
H -2.94 1.46 -1.54
C -1.49 0.90 -3.06
C -3.50 -1.21 -1.15
C -0.37 0.73 -2.03
H -0.24 -2.47 -1.49
C 2.89 1.13 1.49
H 2.87 -0.89 4.04
H 3.24 0.96 0.48
H -3.50 1.60 -3.19
C 2.41 0.11 4.11
H -1.28 1.83 -3.60
C 3.47 1.18 3.92
C 0.69 -0.56 -0.22
H 0.56 0.53 -2.56
H -0.23 1.67 -1.49
C 4.03 1.10 2.50
C -2.92 0.96 -2.52
C -1.01 -1.72 -1.67
H 2.35 -0.94 1.73
C 1.88 0.04 1.83
O 1.66 -1.16 -0.65
H 2.37 2.09 1.52
C -2.36 -2.23 -1.17
H 4.60 0.18 2.38
H -1.37 -0.07 -0.32
H 3.01 2.16 4.08
H -3.49 -0.98 -3.30
H -2.25 -2.64 -0.16
H -4.76 -0.12 -2.47
N 0.72 0.07 0.98
H 4.26 1.05 4.66
H -1.44 0.11 -3.81
H -0.10 0.54 1.34
O 1.38 0.21 3.15
H 1.93 0.19 5.08
H -4.42 -1.76 -0.95
C -3.70 -0.37 -2.42
H -2.66 -3.07 -1.80

Rotational constants (GHz): 1.056, 0.193, 0.186